Calculated positions (Å), relaxed molecules. Atoms in the order of the SMILES, hydrogens last

Nc1ccc(CC(=O)CCO)cc1:

Double bond: C7=O8
Aromatic bonds: C2:C3, C2:C13, C3:C4, C4:C5, C5:C12, C12:C13

Angles: N1–C2–C3 121°, N1–C2–C13 121°, C3–C2–C13 118°, C2–C3–C4 121°, C3–C4–C5 121°, C4–C5–C6 122°, C4–C5–C12 118°, C6–C5–C12 120°, C5–C6–C7 110°, C6–C7–O8 121°, C6–C7–C9 117°, O8–C7–C9 122°, C7–C9–C10 112°, C9–C10–O11 112°, C5–C12–C13 121°, C2–C13–C12 121°

atom x y z
N1 3.18 -2.72 1.11
C2 2.47 -1.60 0.68
C3 2.24 -1.37 -0.68
C4 1.48 -0.29 -1.10
C5 0.93 0.60 -0.18
C6 0.07 1.76 -0.62
C7 -1.36 1.53 -0.18
O8 -1.82 2.12 0.78
C9 -2.16 0.52 -0.96
C10 -3.46 0.14 -0.26
O11 -4.35 1.24 -0.16
C12 1.15 0.37 1.18
C13 1.91 -0.71 1.60
H14 3.60 -2.62 2.01
H15 3.83 -3.08 0.43
H16 2.66 -2.05 -1.41
H17 1.32 -0.13 -2.16
H18 0.41 2.69 -0.18
H19 0.10 1.85 -1.71
H20 -1.54 -0.36 -1.13
H21 -2.38 0.95 -1.94
H22 -3.24 -0.27 0.73
H23 -3.98 -0.62 -0.83
H24 -3.90 1.88 0.40
H25 0.73 1.04 1.91
H26 2.07 -0.87 2.66

OC/C=C\C=N\CF:

Double bonds: C3=C4, C5=N6

Angles: O1–C2–C3 112°, C2–C3–C4 125°, C3–C4–C5 126°, C4–C5–N6 123°, C5–N6–C7 120°, N6–C7–F8 114°

C3=C4 Z: C2 and C5 on the same side
C5=N6 E: C4 and C7 on opposite sides

atom x y z
O1 -0.23 1.21 -1.89
C2 -1.27 0.32 -1.53
C3 -1.83 0.62 -0.16
C4 -1.21 0.38 1.00
C5 0.11 -0.22 1.16
N6 1.01 -0.17 0.26
C7 2.27 -0.80 0.49
F8 2.38 -1.42 1.72
H9 0.49 0.99 -1.29
H10 -2.05 0.44 -2.28
H11 -0.92 -0.71 -1.56
H12 -2.82 1.06 -0.11
H13 -1.73 0.60 1.93
H14 0.31 -0.71 2.11
H15 3.06 -0.04 0.44
H16 2.43 -1.55 -0.28

C=C[C@@H](N)S/C=C\Cc1ccccc1:

Double bonds: C1=C2, C6=C7
Aromatic bonds: C9:C10, C9:C14, C10:C11, C11:C12, C12:C13, C13:C14

Angles: C1–C2–C3 124°, C2–C3–N4 113°, C2–C3–S5 109°, N4–C3–S5 115°, C3–S5–C6 99°, S5–C6–C7 124°, C6–C7–C8 125°, C7–C8–C9 112°, C8–C9–C10 121°, C8–C9–C14 120°, C10–C9–C14 119°, C9–C10–C11 121°, C10–C11–C12 120°, C11–C12–C13 120°, C12–C13–C14 120°, C9–C14–C13 120°

C3 [C@@H]: H18, N4, S5 clockwise seen from C2
C6=C7 Z: S5 and C8 on the same side

atom x y z
C1 -1.75 -1.65 -3.05
C2 -1.48 -0.34 -3.04
C3 -1.39 0.49 -1.80
N4 -1.61 -0.26 -0.60
S5 0.21 1.45 -1.84
C6 1.33 0.10 -1.78
C7 2.21 -0.09 -0.79
C8 2.33 0.77 0.44
C9 1.22 0.50 1.43
C10 0.38 1.52 1.85
C11 -0.67 1.27 2.73
C12 -0.88 -0.02 3.21
C13 -0.04 -1.05 2.80
C14 1.01 -0.79 1.92
H15 -1.79 -2.19 -3.98
H16 -1.97 -2.19 -2.14
H17 -1.29 0.18 -3.96
H18 -2.12 1.30 -1.86
H19 -0.89 -0.96 -0.49
H20 -1.56 0.34 0.21
H21 1.29 -0.60 -2.61
H22 2.88 -0.94 -0.87
H23 3.30 0.59 0.91
H24 2.30 1.83 0.16
H25 0.53 2.53 1.47
H26 -1.31 2.08 3.05
H27 -1.70 -0.22 3.89
H28 -0.19 -2.06 3.16
H29 1.65 -1.60 1.60

O=C(O)CC(=O)C(=O)C(F)F:

Double bonds: O1=C2, C5=O6, C7=O8

Angles: O1–C2–O3 124°, O1–C2–C4 124°, O3–C2–C4 112°, C2–C4–C5 109°, C4–C5–O6 124°, C4–C5–C7 116°, O6–C5–C7 120°, C5–C7–O8 122°, C5–C7–C9 116°, O8–C7–C9 122°, C7–C9–F10 110°, C7–C9–F11 107°, F10–C9–F11 108°

atom x y z
O1 1.93 0.71 0.50
C2 1.68 0.76 -0.68
O3 2.61 0.80 -1.64
C4 0.29 0.80 -1.24
C5 -0.70 0.53 -0.13
O6 -1.46 1.35 0.32
C7 -0.69 -0.88 0.44
O8 -0.01 -1.76 -0.04
C9 -1.63 -1.12 1.63
F10 -1.33 -2.29 2.21
F11 -2.89 -1.20 1.13
H12 3.47 0.78 -1.20
H13 0.10 1.79 -1.66
H14 0.20 0.05 -2.03
H15 -1.59 -0.32 2.37

CC(=O)NCC(=S)OCc1ccc(N)cc1:

Double bonds: C2=O3, C6=S7
Aromatic bonds: C10:C11, C10:C16, C11:C12, C12:C13, C13:C15, C15:C16

Angles: C1–C2–O3 123°, C1–C2–N4 115°, O3–C2–N4 122°, C2–N4–C5 120°, N4–C5–C6 114°, C5–C6–S7 125°, C5–C6–O8 109°, S7–C6–O8 126°, C6–O8–C9 118°, O8–C9–C10 107°, C9–C10–C11 120°, C9–C10–C16 121°, C11–C10–C16 118°, C10–C11–C12 121°, C11–C12–C13 121°, C12–C13–N14 121°, C12–C13–C15 118°, N14–C13–C15 121°, C13–C15–C16 120°, C10–C16–C15 121°

atom x y z
C1 -1.26 3.54 -4.66
C2 -1.41 3.01 -3.26
O3 -1.45 3.73 -2.28
N4 -1.52 1.64 -3.17
C5 -1.37 0.99 -1.91
C6 -0.05 0.27 -1.74
S7 1.08 0.08 -2.91
O8 0.02 -0.20 -0.50
C9 1.21 -0.94 -0.12
C10 1.05 -1.34 1.31
C11 1.43 -0.47 2.33
C12 1.26 -0.82 3.66
C13 0.71 -2.05 4.01
N14 0.60 -2.43 5.34
C15 0.33 -2.93 2.98
C16 0.50 -2.57 1.66
H17 -0.20 3.58 -4.90
H18 -1.76 2.91 -5.39
H19 -1.66 4.55 -4.70
H20 -1.23 1.12 -3.98
H21 -1.45 1.75 -1.13
H22 -2.16 0.26 -1.74
H23 2.07 -0.30 -0.28
H24 1.29 -1.80 -0.78
H25 1.86 0.49 2.09
H26 1.57 -0.13 4.45
H27 -0.11 -3.13 5.52
H28 0.53 -1.67 5.99
H29 -0.09 -3.89 3.24
H30 0.21 -3.26 0.88

C=CO[C@@H](/C=C/C(C)=O)C(=O)OC:

Double bonds: C1=C2, C5=C6, C7=O9, C10=O11

Angles: C1–C2–O3 128°, C2–O3–C4 116°, O3–C4–C5 107°, O3–C4–C10 112°, C5–C4–C10 109°, C4–C5–C6 123°, C5–C6–C7 121°, C6–C7–C8 116°, C6–C7–O9 122°, C8–C7–O9 122°, C4–C10–O11 122°, C4–C10–O12 112°, O11–C10–O12 126°, C10–O12–C13 114°

C4 [C@@H]: H17, C5, C10 clockwise seen from O3
C5=C6 E: C4 and C7 on opposite sides

atom x y z
C1 3.03 0.21 -1.80
C2 1.93 0.78 -2.30
O3 0.71 0.91 -1.72
C4 0.59 0.36 -0.42
C5 -0.76 0.74 0.09
C6 -0.98 1.10 1.36
C7 -2.36 1.42 1.83
C8 -2.48 1.83 3.27
O9 -3.32 1.36 1.09
C10 0.70 -1.17 -0.42
O11 1.22 -1.78 0.48
O12 0.09 -1.71 -1.47
C13 0.14 -3.14 -1.50
H14 3.07 -0.26 -0.83
H15 3.92 0.20 -2.40
H16 1.92 1.24 -3.28
H17 1.38 0.73 0.23
H18 -1.58 0.69 -0.61
H19 -0.17 1.15 2.07
H20 -3.51 2.06 3.51
H21 -2.11 1.03 3.92
H22 -1.85 2.71 3.46
H23 1.17 -3.48 -1.56
H24 -0.33 -3.55 -0.61
H25 -0.41 -3.43 -2.39